Bond dissociation enthalpies (calculated, gas phase, 298.15 K, ±2 kJ/mol)

NC(=O)C1CCCCCC1:

| bond | radicals formed | bond dissociation enthalpy (kJ/mol) |
| --- | --- | --- |
| C-C | N[C]=O + [CH]1CCCCCC1 | 347 |
| C-H | NC(=O)[C]1CCCCCC1 + [H] | 368 |
| C-H | NC(=O)C1C[CH]CCCC1 + [H] | 400 |
| C-H | NC(=O)C1[CH]CCCCC1 + [H] | 400 |
| C-H | NC(=O)C1CC[CH]CCC1 + [H] | 401 |
| C-N | [NH2] + O=[C]C1CCCCCC1 | 408 |
| N-H | [NH]C(=O)C1CCCCCC1 + [H] | 466 |

NC(=O)C1CCCCCC1Cl:

| bond | radicals formed | bond dissociation enthalpy (kJ/mol) |
| --- | --- | --- |
| C-C | N[C]=O + ClC1[CH]CCCCC1 | 346 |
| C-Cl | NC(=O)C1[CH]CCCCC1 + [Cl] | 349 |
| C-H | NC(=O)[C]1CCCCCC1Cl + [H] | 377 |
| C-H | NC(=O)C1CCCCC[C]1Cl + [H] | 391 |
| C-H | NC(=O)C1CCCC[CH]C1Cl + [H] | 399 |
| C-H | NC(=O)C1CCC[CH]CC1Cl + [H] | 403 |
| C-H | NC(=O)C1CC[CH]CCC1Cl + [H] | 406 |
| C-H | NC(=O)C1[CH]CCCCC1Cl + [H] | 407 |
| C-H | NC(=O)C1C[CH]CCCC1Cl + [H] | 407 |
| C-N | [NH2] + O=[C]C1CCCCCC1Cl | 417 |
| N-H | [NH]C(=O)C1CCCCCC1Cl + [H] | 470 |